Computed bonds broken and formed (isolated molecules, 298.15 K, bond dissociation enthalpies in kcal/mol, ±0.6 kcal/mol)

CCc1c[nH]c2cc(C)ccc12 + Br → CBr + Cc1ccc2c(C)c[nH]c2c1; broken C-C in CCc1c[nH]c2cc(C)ccc12 76.7, Br-H in Br 87.2; formed C-Br in CBr 70.2, C-H in Cc1ccc2c(C)c[nH]c2c1 88.9; ΔH 163.9 - 159.1 = 4.8 kcal/mol

CCc1c[nH]c2cc(C3CC3)ccc12 + N → Nc1c[nH]c2cc(C3CC3)ccc12 + CC; broken C-C in CCc1c[nH]c2cc(C3CC3)ccc12 109.2, N-H in N 107.2; formed C-N in Nc1c[nH]c2cc(C3CC3)ccc12 106.4, C-H in CC 101.0; ΔH 216.4 - 207.4 = 9.0 kcal/mol